## Geometry, computed (isolated molecules, Å, at the energy minimum)

34
C9H16N4O4S
H -0.387 -2.366 0.862
N -0.392 1.724 0.457
H 3.371 0.419 -2.442
H -2.458 1.632 -0.098
H -0.020 -0.776 -2.490
O -2.095 -0.226 2.176
N 0.463 2.758 0.606
C -1.578 2.224 0.073
C 0.253 -0.098 -1.675
H -1.406 -3.083 -1.348
H -1.457 -0.571 -0.487
H 1.996 1.473 -2.840
S -0.673 -0.092 2.352
C 0.516 -3.691 -1.899
H 1.108 0.398 0.867
C -0.419 1.346 3.411
H 0.571 1.751 3.208
H 1.146 -2.069 0.059
N -0.195 3.823 0.308
C -0.369 -0.598 -0.378
H 2.088 -0.168 -3.524
C 2.305 0.442 -2.644
H -0.114 0.903 -1.929
H -0.439 0.901 4.411
O 1.650 -0.070 -1.502
C -0.341 -2.982 -1.166
N -1.479 3.526 -0.033
O -1.366 2.338 3.206
O 0.111 -1.160 2.896
C 0.027 0.372 0.743
H 1.583 -3.610 -1.742
C 0.064 -2.040 -0.075
H -2.239 1.944 3.302
H 0.173 -4.371 -2.665

Structure: C=CC[C@H](COC)[C@@H](n1cnnn1)S(=O)(=O)CO

42
C14H25ClOS
C 2.438 -1.089 0.302
H -1.922 2.996 2.404
C 2.607 0.103 1.216
H 1.438 1.443 2.407
C -1.142 -1.457 -2.167
H 3.104 0.912 0.686
H -1.898 1.017 -2.876
H -1.676 1.699 0.384
C 0.280 0.925 0.652
H 1.028 2.723 0.428
H -1.279 0.005 2.897
H -2.792 0.689 2.321
H -0.195 -1.112 0.359
H -0.823 -4.604 -0.687
H -0.411 3.453 1.651
C 1.275 0.574 1.768
H -1.006 1.979 -1.706
Cl 3.698 -0.303 2.587
H -1.930 -0.068 -0.784
C 0.125 -0.289 -0.289
C -0.994 -0.166 -1.346
H -0.276 -1.603 -2.813
H -1.997 -0.579 1.396
H 0.253 -3.839 -1.980
C -1.821 0.309 2.001
C -1.069 1.399 1.240
S 0.351 1.196 -3.491
H 1.932 0.078 -1.431
H -0.412 2.394 3.068
H 2.029 -1.924 0.878
H -2.004 -1.324 -2.828
C 1.491 -0.717 -0.834
H 1.229 1.768 -2.662
H 3.407 -1.401 -0.086
H -2.221 -2.629 -0.645
O 0.841 1.979 -0.149
C -0.931 2.628 2.139
H 1.372 -1.577 -1.491
C -0.605 -3.760 -1.325
H 0.863 -0.217 2.397
C -0.989 1.054 -2.272
C -1.367 -2.667 -1.316

Structure: C=CC[C@H](CS)[C@H]1CC[C@H](Cl)C[C@]1(O)C(C)C

42
C14H25ClOS
H -1.185 0.157 -1.090
H -0.918 -0.750 3.614
H 1.599 1.101 1.518
C -0.703 -0.409 0.845
H -1.672 0.703 2.135
H 1.054 -1.874 -0.794
H 2.035 0.186 2.951
H 1.093 -1.442 1.421
C -0.139 -1.369 3.161
H -2.373 -3.366 -0.116
C -1.790 -1.505 0.763
C 2.190 0.615 -0.845
C -0.832 2.608 -2.091
H 0.573 1.163 2.933
H 0.663 -1.448 3.895
H -0.539 -2.365 3.000
C -0.927 -2.425 -1.408
H -1.748 2.158 -1.721
Cl -0.307 -3.857 0.810
H -2.628 -1.035 0.241
H 2.436 0.095 -1.772
C 0.720 1.044 -0.848
O -1.377 0.798 1.226
H -1.730 4.501 -2.320
C -1.473 -2.763 -0.035
H -1.747 -1.989 -1.986
C 1.199 0.507 2.330
H -0.613 -3.336 -1.916
H 0.562 1.778 -0.058
H 1.226 2.338 -2.504
C 0.379 1.732 -2.180
S 3.366 1.997 -0.791
H 2.968 2.493 0.387
C -0.246 -0.139 -0.609
H 0.060 4.392 -2.769
C 0.208 -1.420 -1.314
C 0.409 -0.726 1.882
H 2.417 -0.066 -0.029
H -2.149 -1.767 1.756
H 0.224 0.960 -2.942
H 0.553 -1.176 -2.320
C -0.836 3.902 -2.410

Structure: C=CC[C@H](CS)[C@H]1CC[C@@H](Cl)C[C@@]1(O)C(C)C

42
C14H25ClOS
H -0.630 -1.563 -1.047
C -1.155 -0.647 2.636
H -2.233 -2.011 0.531
C 0.670 3.800 -0.746
H -2.879 -0.635 -0.324
H 0.111 -0.302 -4.014
C 0.429 -1.059 0.708
C -2.086 -0.944 0.358
H -1.471 1.390 -2.939
H 1.031 4.643 -1.318
C -2.257 -0.222 1.694
O 0.350 -2.457 1.030
C -0.579 0.523 -1.161
H -0.794 3.287 -2.134
H 1.153 3.599 0.202
C -0.711 -0.759 -0.309
H 3.914 -0.887 0.689
H -2.504 0.232 -2.136
H -1.251 -1.702 2.882
H 1.371 -1.437 -1.881
H 2.917 -0.275 1.998
C 2.142 -1.525 -1.117
S -1.033 -0.858 -3.599
C 1.833 -0.731 0.152
H 2.864 -1.990 1.579
H 0.426 -2.954 0.212
Cl -1.317 0.224 4.201
H 0.967 -0.757 2.759
C 0.222 -0.377 2.063
C 2.942 -0.983 1.172
H -3.227 -0.467 2.126
H 3.082 -1.183 -1.549
C -0.862 1.853 -0.437
H 0.377 0.698 1.974
H -0.407 1.848 0.551
H 1.842 0.334 -0.093
H -1.941 1.959 -0.290
H 0.449 0.576 -1.524
H 2.270 -2.585 -0.884
C -1.469 0.442 -2.407
C -0.334 3.041 -1.184
H -2.223 0.860 1.576

Structure: C=CC[C@H](CS)[C@@H]1CC[C@H](Cl)C[C@]1(O)C(C)C

38
C12H18F4N4
N 0.811 1.342 -0.388
N 1.955 0.716 -0.559
C -0.186 -3.807 2.100
H 0.539 -4.600 2.293
F 1.650 -2.409 2.485
F -0.046 0.506 -2.889
H -2.449 -4.342 -0.519
H 2.543 3.357 -1.041
C -1.139 -1.060 2.327
H 2.596 -1.149 0.166
F -1.139 3.775 -2.231
H 1.101 -2.904 0.625
C 0.500 -0.458 0.638
H 2.054 2.460 -2.467
F -1.711 1.613 -3.764
H -0.593 -3.540 3.078
C 1.796 -0.436 0.094
C -0.516 1.749 -3.144
C 0.603 -2.638 1.557
H 0.165 2.254 -3.826
H -0.691 -0.864 3.305
H -1.533 2.036 -1.288
H -0.702 3.242 0.747
C -1.663 -3.854 0.038
N -0.108 0.685 0.324
C -1.270 -4.344 1.214
H -1.758 -5.235 1.592
H 1.441 4.110 -2.204
C 1.715 3.174 -1.721
C 0.512 2.662 -0.947
H 1.012 3.656 0.886
C 0.167 3.605 0.202
H -0.042 4.600 -0.182
H -1.898 -1.833 2.419
N -0.144 -1.463 1.345
H -1.229 -2.962 -0.390
H -1.617 -0.154 1.971
C -0.727 2.510 -1.848

Structure: C=CC[C@H](F)N(C)c1cnn(C(C)(C)[C@@H](F)C(F)F)n1

42
C17H19N5O
C -1.257 2.120 -3.077
C 4.097 0.602 -2.030
C -2.449 -0.831 3.328
C 2.847 0.142 -2.419
H 0.484 -1.746 4.166
H 5.383 1.042 -0.363
H -1.474 2.299 -2.028
C -0.063 1.258 -3.372
C 0.573 -0.738 -1.958
C 3.458 0.341 0.267
H 0.827 1.695 -2.922
C -0.255 -0.137 -2.836
H -3.520 -1.666 4.845
N -1.379 -0.775 -3.348
H -1.323 -1.281 6.239
H 2.620 0.020 -3.470
C -1.111 -0.418 1.660
C -0.334 -1.042 4.273
H -2.155 -0.157 -3.524
C -1.448 -1.588 5.205
H 3.675 0.394 1.324
N -0.070 -0.200 0.766
C 1.253 -0.388 1.023
O 1.672 -0.721 2.120
H -1.862 2.482 -5.062
H -4.155 -0.413 2.128
H -1.662 -1.602 -2.848
N -3.165 -0.503 2.245
H 4.831 0.863 -2.779
C 4.408 0.698 -0.678
H 0.090 1.211 -4.452
C 1.865 -0.203 -1.483
H 0.282 -1.713 -1.577
H -2.899 3.260 -3.744
N -2.344 -0.252 1.177
H 0.080 -0.109 4.659
H -1.454 -2.679 5.156
C 2.187 -0.092 -0.117
N -2.737 -1.053 4.671
C -2.051 2.646 -4.009
H -0.348 0.039 -0.174
C -1.116 -0.804 3.014

Structure: C=CC/C(N)=C\c1ccccc1C(=O)Nc1n[nH]c2c1CCN2